Computed positions (Å) and forces (eV/Å, ±0.009), distorted molecules. Atoms in the order of the SMILES, hydrogens last

## CC(=O)[C@@H]1CC[C@@H](O)C1

Energy above the relaxed shape: 8.66 eV

Positions:
C1 2.96 -0.77 -0.12
C2 1.58 -0.71 0.64
O3 1.50 -0.54 1.72
C4 0.29 -0.51 -0.30
C5 0.21 0.99 -0.71
C6 -1.03 1.41 0.40
C7 -1.82 0.37 0.31
O8 -2.71 0.20 -0.91
C9 -1.03 -0.88 0.48
H10 2.69 -1.99 -0.51
H11 2.83 -0.22 -1.05
H12 3.59 -0.63 0.30
H13 0.36 -1.11 -1.09
H14 -0.15 0.94 -1.66
H15 1.06 1.33 -0.63
H16 -0.43 1.71 1.14
H17 -1.44 2.27 -0.12
H18 -2.59 0.41 1.23
H19 -3.18 0.99 -0.97
H20 -0.67 -1.20 1.50
H21 -1.55 -1.60 0.08

Forces:
C1 -27.55 -8.92 -17.49
C2 0.88 0.51 -14.20
O3 -0.86 1.30 14.04
C4 0.24 0.67 3.93
C5 -8.36 -5.17 3.01
C6 5.59 6.90 -7.17
C7 -8.73 -7.09 3.39
O8 3.29 -1.56 1.70
C9 4.73 3.52 1.78
H10 1.77 3.18 1.00
H11 0.33 0.04 0.16
H12 24.30 4.66 16.13
H13 0.55 -2.54 -3.72
H14 -1.04 0.64 -2.64
H15 7.85 4.30 0.90
H16 1.20 0.52 3.73
H17 -0.28 0.64 0.54
H18 1.19 -0.12 -1.80
H19 -1.38 2.19 -0.24
H20 -0.99 0.86 -0.59
H21 -2.71 -4.56 -2.46

## C/C(=C\OC(F)(F)F)c1ccncc1

Energy above the relaxed shape: 0.33 eV

Positions:
C1 -1.33 -1.46 0.86
C2 -0.41 -0.31 0.45
C3 0.09 0.57 1.25
O4 -0.25 0.52 2.63
C5 0.37 1.36 3.46
F6 0.22 2.61 3.04
F7 -0.08 1.18 4.68
F8 1.73 1.14 3.45
C9 -0.02 -0.23 -0.99
C10 0.33 0.99 -1.61
C11 0.67 0.97 -2.95
N12 0.74 -0.12 -3.74
C13 0.40 -1.28 -3.11
C14 -0.01 -1.38 -1.81
H15 -1.67 -1.30 1.90
H16 -2.21 -1.50 0.24
H17 -0.82 -2.40 0.78
H18 0.81 1.32 1.01
H19 0.26 1.90 -1.09
H20 0.93 1.90 -3.46
H21 0.42 -2.14 -3.75
H22 -0.22 -2.32 -1.39

Forces:
C1 0.07 1.54 0.88
C2 -1.22 -2.49 -2.24
C3 0.66 1.46 3.30
O4 -0.27 -0.51 -0.51
C5 1.52 -0.57 -1.41
F6 -0.17 0.53 0.59
F7 0.01 0.29 -0.10
F8 -1.07 0.15 0.36
C9 -0.03 0.20 -0.60
C10 -0.52 -1.89 0.14
C11 0.71 0.42 -1.48
N12 -0.49 -0.39 1.51
C13 0.10 1.06 -1.12
C14 0.53 1.55 0.78
H15 0.32 -0.25 -0.52
H16 -0.24 0.03 -0.37
H17 0.33 -0.51 0.05
H18 0.20 0.29 -0.24
H19 0.03 0.96 0.48
H20 -0.18 -0.34 0.34
H21 0.09 -0.45 -0.15
H22 -0.38 -1.07 0.31

## OC/C=C\[C@@H]1C[C@H]1OC(F)(F)F

Energy above the relaxed shape: 0.86 eV

Positions:
O1 2.01 -1.21 -0.68
C2 1.82 -0.74 -2.00
C3 0.62 0.13 -2.21
C4 -0.46 0.29 -1.43
C5 -0.77 -0.36 -0.15
C6 -2.21 -0.46 0.31
C7 -1.28 0.49 0.98
O8 -0.78 0.21 2.35
C9 0.24 0.68 2.72
F10 1.29 0.27 2.00
F11 0.24 2.02 2.65
F12 0.43 0.32 3.97
H13 2.11 -0.46 -0.10
H14 2.70 -0.20 -2.35
H15 1.74 -1.63 -2.62
H16 0.65 0.70 -3.14
H17 -1.21 1.00 -1.78
H18 -0.13 -1.18 0.16
H19 -2.98 -0.04 -0.32
H20 -2.48 -1.34 0.87
H21 -1.40 1.55 0.82

Forces:
O1 -0.03 0.00 -0.01
C2 0.01 0.00 0.01
C3 -0.01 -0.01 0.01
C4 0.03 0.05 -0.04
C5 -0.06 0.10 0.13
C6 0.17 -0.26 0.50
C7 1.00 0.25 0.88
O8 -10.56 -4.53 -4.93
C9 6.82 3.28 2.39
F10 1.27 0.01 -0.30
F11 0.61 1.14 0.13
F12 0.77 0.04 1.05
H13 0.01 0.01 0.04
H14 0.00 0.00 0.00
H15 0.00 0.01 -0.01
H16 -0.01 -0.01 0.01
H17 0.00 -0.01 0.01
H18 -0.01 -0.01 0.01
H19 -0.04 0.09 0.09
H20 -0.01 -0.07 -0.07
H21 0.05 -0.06 0.10

## C=C(Cl)/C=C/[Si](C)(C)C

Energy above the relaxed shape: 0.50 eV

Positions:
C1 -0.88 2.86 -2.77
C2 -1.35 1.84 -1.98
Cl3 -3.05 1.43 -2.08
C4 -0.46 1.11 -1.09
C5 -0.85 0.10 -0.33
Si6 0.30 -0.87 0.83
C7 2.06 -0.14 0.61
C8 0.30 -2.61 0.36
C9 -0.25 -0.58 2.61
H10 -1.57 3.38 -3.43
H11 0.09 3.10 -2.78
H12 0.56 1.43 -1.11
H13 -1.92 -0.22 -0.34
H14 2.39 -0.20 -0.42
H15 2.75 -0.71 1.27
H16 2.05 0.95 0.90
H17 0.63 -2.80 -0.66
H18 0.95 -3.23 1.07
H19 -0.69 -3.06 0.44
H20 -1.27 -1.04 2.71
H21 0.41 -1.12 3.27
H22 -0.32 0.43 2.91

Forces:
C1 -4.75 -1.85 0.43
C2 0.99 1.81 -1.42
Cl3 0.46 -0.02 0.21
C4 -1.07 0.04 -0.39
C5 -0.51 -1.76 1.39
Si6 0.72 2.44 -0.33
C7 -0.74 0.33 0.96
C8 0.59 -2.37 0.96
C9 -1.15 -1.80 -0.76
H10 0.39 -0.16 0.27
H11 3.40 0.80 0.13
H12 0.43 0.24 -0.05
H13 0.84 0.50 -0.17
H14 0.18 -0.14 -0.20
H15 -0.25 0.54 -0.47
H16 0.15 -1.09 -0.12
H17 0.15 0.18 0.06
H18 -0.79 0.91 -1.08
H19 -0.12 0.06 0.02
H20 0.79 0.40 0.06
H21 0.24 -0.15 0.35
H22 0.04 1.09 0.14

## C[Si](C)(C)/C=C/C=C\Cl

Energy above the relaxed shape: 2.38 eV

Positions:
C1 0.90 0.81 1.95
Si2 1.11 -0.53 0.53
C3 1.62 -2.09 1.08
C4 2.07 0.42 -0.74
C5 -0.56 -0.60 -0.18
C6 -1.30 0.42 -0.74
C7 -2.72 0.26 -1.26
C8 -3.46 1.36 -1.77
Cl9 -2.96 3.00 -1.80
H10 0.64 1.71 1.59
H11 1.90 0.85 2.33
H12 0.30 0.27 2.77
H13 1.74 -2.82 0.22
H14 2.71 -2.12 1.45
H15 1.08 -2.53 1.86
H16 1.70 1.31 -1.25
H17 3.14 0.43 -0.46
H18 2.26 -0.38 -1.69
H19 -1.11 -1.46 -0.31
H20 -0.90 1.41 -0.71
H21 -3.16 -0.59 -1.16
H22 -4.37 1.15 -2.22

Forces:
C1 1.21 -6.17 1.45
Si2 -1.80 5.23 0.07
C3 4.39 -2.97 -0.84
C4 2.43 -3.61 -2.89
C5 -1.72 2.42 -1.62
C6 -0.50 -1.38 0.82
C7 3.25 8.07 -0.66
C8 2.78 -2.89 1.60
Cl9 0.12 -0.18 -0.07
H10 -1.54 3.07 -0.97
H11 0.58 0.37 0.48
H12 0.35 1.50 -1.11
H13 -0.66 0.64 0.80
H14 -1.37 0.46 -0.26
H15 -1.11 -0.60 0.96
H16 -0.01 0.01 0.57
H17 -0.47 0.91 0.12
H18 -0.90 1.86 2.07
H19 -0.99 -2.67 0.13
H20 0.02 0.70 -0.25
H21 -2.45 -4.85 0.15
H22 -1.61 0.08 -0.53

## NCN(C(=O)O)C(=O)O

Energy above the relaxed shape: 0.29 eV

Positions:
N1 1.81 -0.17 -1.20
C2 1.16 0.61 -0.16
N3 -0.24 0.27 0.16
C4 -1.21 0.82 -0.78
O5 -0.84 1.43 -1.71
O6 -2.46 0.48 -0.52
C7 -0.56 -0.67 1.12
O8 -1.73 -0.96 1.45
O9 0.48 -1.06 1.78
H10 1.79 -1.13 -1.02
H11 1.30 0.03 -2.09
H12 1.75 0.48 0.74
H13 1.16 1.65 -0.42
H14 -2.51 -0.05 0.30
H15 0.14 -1.72 2.42

Forces:
N1 -1.14 2.12 -0.88
C2 0.66 -0.55 0.03
N3 -0.14 -0.36 -0.22
C4 -0.41 -2.36 2.21
O5 0.46 1.32 -1.51
O6 -0.14 0.71 -0.58
C7 -3.43 2.08 -0.43
O8 2.11 -0.03 -0.70
O9 0.99 -1.84 1.37
H10 -0.08 -1.17 0.23
H11 0.62 -0.45 0.74
H12 -0.20 0.07 0.15
H13 0.07 0.09 -0.21
H14 0.23 -0.22 0.21
H15 0.39 0.59 -0.42